Calculated enthalpies of isomers (isolated molecules, 298.15 K, ±0.9 kJ/mol):

**C3H8O2S**

isomer	enthalpy above the lowest of these (kJ/mol)
COCOCS	127
COCSCO	116
C[C@H](O)[S@](C)=O	101
OCC(S)CO	64
CSC(C)(O)O	27
CC(O)(O)CS	0

**C5H9BrO2**

isomer	enthalpy above the lowest of these (kJ/mol)
OCC[C@H](O)/C=C/Br	1
OCC[C@H](O)/C=C\Br	0

**C7H9NO2**

isomer	enthalpy above the lowest of these (kJ/mol)
C=C/C=C(/N)C(=O)C(C)=O	20
C=C/C=C(\N)C(=O)C(C)=O	0

**C11H11ClO2**

isomer	enthalpy above the lowest of these (kJ/mol)
CCOC(=O)/C=C\c1ccc(Cl)cc1	20
CCOC(=O)/C=C/c1ccc(Cl)cc1	0